Conformers, computed (isolated molecules, atoms numbered as in the SMILES, hydrogens last, machine-learned potential, ±0.4 kJ/mol)

**C[P@](CNN)c1cccnn1**

conformer: shape | energy above the lowest (kJ/mol)
- 1: C1-P2-C3-N4 -47°; P2-C3-N4-N5 172°; C3-N4-N5-H18 85°; C1-P2-C6-C7 -65°; hydrogen bond N4-H···N11 2.23 Å | 0.00
- 2: C1-P2-C3-N4 173°; P2-C3-N4-N5 -174°; C3-N4-N5-H18 83°; C1-P2-C6-C7 139° | 3.73
- 3: C1-P2-C3-N4 -176°; P2-C3-N4-N5 -59°; C3-N4-N5-H18 -87°; C1-P2-C6-C7 -148° | 4.87
- 4: C1-P2-C3-N4 79°; P2-C3-N4-N5 79°; C3-N4-N5-H18 -83°; C1-P2-C6-C7 -95° | 6.59

**C[P@](CNO)[C@]1(N)CSCN1**

- 1: C1-P2-C3-N4 -170°; P2-C3-N4-O5 88°; C3-N4-O5-H18 -94°; C1-P2-C6-N7 60°; P2-C6-N7-H19 54°; hydrogen bond O5-H···N11 1.94 Å; hydrogen bond N7-H···O5 2.22 Å | 0.00
- 2: C1-P2-C3-N4 83°; P2-C3-N4-O5 173°; C3-N4-O5-H18 126°; C1-P2-C6-N7 60°; P2-C6-N7-H19 -63° | 15.49
- 3: C1-P2-C3-N4 -179°; P2-C3-N4-O5 171°; C3-N4-O5-H18 123°; C1-P2-C6-N7 49°; P2-C6-N7-H19 67°; hydrogen bond N4-H···N11 2.28 Å | 18.33
- 4: C1-P2-C3-N4 -44°; P2-C3-N4-O5 -172°; C3-N4-O5-H18 -122°; C1-P2-C6-N7 -72°; P2-C6-N7-H19 -48°; hydrogen bond N4-H···N11 2.21 Å | 18.96
- 5: C1-P2-C3-N4 -50°; P2-C3-N4-O5 -88°; C3-N4-O5-H18 90°; C1-P2-C6-N7 -76°; P2-C6-N7-H19 -63°; hydrogen bond O5-H···N11 1.87 Å | 19.87

**C[P@](CNO)c1c(NC(=O)N2CCOC2)ccnc1CO**

- 1: C1-P2-C3-N4 -53°; P2-C3-N4-O5 -91°; C3-N4-O5-H28 129°; C1-P2-C6-C7 -141°; C6-C7-N8-C9 -179°; hydrogen bond O5-H···O21 1.89 Å; hydrogen bond O21-H···N18 2.17 Å | 0.00
- 2: C1-P2-C3-N4 -33°; P2-C3-N4-O5 176°; C3-N4-O5-H28 117°; C1-P2-C6-C7 45°; C6-C7-N8-C9 -148°; hydrogen bond O21-H···N18 1.91 Å | 4.54
- 3: C1-P2-C3-N4 150°; P2-C3-N4-O5 50°; C3-N4-O5-H28 120°; C1-P2-C6-C7 -125°; C6-C7-N8-C9 -174°; hydrogen bond O21-H···N18 2.05 Å | 12.66
- 4: C1-P2-C3-N4 108°; P2-C3-N4-O5 -167°; C3-N4-O5-H28 -124°; C1-P2-C6-C7 -115°; C6-C7-N8-C9 -179°; hydrogen bond O21-H···N18 1.97 Å | 14.73
- 5: C1-P2-C3-N4 3°; P2-C3-N4-O5 173°; C3-N4-O5-H28 120°; C1-P2-C6-C7 -128°; C6-C7-N8-C9 176°; hydrogen bond O21-H···N18 2.01 Å | 22.00

**C[P@](CNO)c1ccc2c(OC(F)(F)F)cc(C(F)(F)F)cc2n1**

- 1: C1-P2-C3-N4 170°; P2-C3-N4-O5 -167°; C3-N4-O5-H31 -125°; C1-P2-C6-C7 148°; C9-C10-O11-C12 -104° | 0.00
- 2: C1-P2-C3-N4 180°; P2-C3-N4-O5 179°; C3-N4-O5-H31 127°; C1-P2-C6-C7 -60°; C9-C10-O11-C12 -101°; hydrogen bond N4-H···N24 2.29 Å | 0.92
- 3: C1-P2-C3-N4 84°; P2-C3-N4-O5 173°; C3-N4-O5-H31 125°; C1-P2-C6-C7 172°; C9-C10-O11-C12 -179° | 4.26
- 4: C1-P2-C3-N4 77°; P2-C3-N4-O5 174°; C3-N4-O5-H31 125°; C1-P2-C6-C7 -62°; C9-C10-O11-C12 -103° | 6.17
- 5: C1-P2-C3-N4 75°; P2-C3-N4-O5 173°; C3-N4-O5-H31 124°; C1-P2-C6-C7 -67°; C9-C10-O11-C12 -179° | 6.65

**C[P@](CNO)c1ncccc1NN**

- 1: C1-P2-C3-N4 177°; P2-C3-N4-O5 85°; C3-N4-O5-H20 -106°; C1-P2-C6-N7 9°; C10-C11-N12-N13 -28° | 0.00
- 2: C1-P2-C3-N4 165°; P2-C3-N4-O5 -76°; C3-N4-O5-H20 109°; C1-P2-C6-N7 -13°; C10-C11-N12-N13 11° | 2.82
- 3: C1-P2-C3-N4 83°; P2-C3-N4-O5 79°; C3-N4-O5-H20 -119°; C1-P2-C6-N7 1°; C10-C11-N12-N13 -22° | 4.28
- 4: C1-P2-C3-N4 173°; P2-C3-N4-O5 -81°; C3-N4-O5-H20 117°; C1-P2-C6-N7 61°; C10-C11-N12-N13 27° | 6.53

**C[P@](CNO/C=N/O)c1c(F)cc(Cl)c2nccnc12**

- 1: C1-P2-C3-N4 -56°; P2-C3-N4-O5 -90°; C3-N4-O5-C6 129°; N4-O5-C6-N7 -172°; C6-N7-O8-H28 -174° | 0.00
- 2: C1-P2-C3-N4 138°; P2-C3-N4-O5 169°; C3-N4-O5-C6 -146°; N4-O5-C6-N7 6°; C6-N7-O8-H28 162°; hydrogen bond N4-H···N19 2.23 Å | 2.00
- 3: C1-P2-C3-N4 -64°; P2-C3-N4-O5 -171°; C3-N4-O5-C6 100°; N4-O5-C6-N7 -145°; C6-N7-O8-H28 176° | 7.80
- 4: C1-P2-C3-N4 -63°; P2-C3-N4-O5 -177°; C3-N4-O5-C6 -108°; N4-O5-C6-N7 159°; C6-N7-O8-H28 179° | 7.85
- 5: C1-P2-C3-N4 136°; P2-C3-N4-O5 166°; C3-N4-O5-C6 129°; N4-O5-C6-N7 171°; C6-N7-O8-H28 180°; hydrogen bond N4-H···N19 2.28 Å | 7.88